Computed enthalpies of homolysis (gas phase, 298.15 K, some bonds left out, machine-learned potential, ±2 kJ/mol):

CC(=O)ON1CCOC(S(C)(=O)=O)C1

bond: radicals formed; enthalpy of homolysis (kJ/mol)
- N-O: CC([O])=O + CS(=O)(=O)C1C[N]CCO1; 227
- C-S: CC(=O)ON1C[CH]OCC1 + C[S](=O)=O; 279
- C-O: C[C]=O + CS(=O)(=O)C1CN([O])CCO1; 282
- C-S: CC(=O)ON1CCOC([S](=O)=O)C1 + [CH3]; 293
- C-C: [CH3] + CS(=O)(=O)C1CN(O[C]=O)CCO1; 388
- C-H: CC(=O)ON1CCO[C](S(C)(=O)=O)C1 + [H]; 399
- C-H: CC(=O)ON1[CH]C(S(C)(=O)=O)OCC1 + [H]; 401
- C-H: CC(=O)ON1[CH]COC(S(C)(=O)=O)C1 + [H]; 409
- C-H: CC(=O)ON1C[CH]OC(S(C)(=O)=O)C1 + [H]; 411
- C-H: [CH2]C(=O)ON1CCOC(S(C)(=O)=O)C1 + [H]; 416
- C-H: [CH2]S(=O)(=O)C1CN(OC(C)=O)CCO1 + [H]; 440

CC(=O)c1cccc(Cl)c1C(C)=O

- C-C: [CH3] + CC(=O)c1c(Cl)cccc1[C]=O; 359
- C-C: CC(=O)c1cccc(Cl)c1[C]=O + [CH3]; 360
- C-C: CC(=O)c1[c]c(Cl)ccc1 + C[C]=O; 388
- C-C: C[C]=O + CC(=O)c1[c]cccc1Cl; 401
- C-Cl: CC(=O)c1[c]cccc1C(C)=O + [Cl]; 402
- C-H: [CH2]C(=O)c1cccc(Cl)c1C(C)=O + [H]; 402
- C-H: [CH2]C(=O)c1c(Cl)cccc1C(C)=O + [H]; 406
- C-H: CC(=O)c1[c]ccc(Cl)c1C(C)=O + [H]; 470
- C-H: CC(=O)c1c[c]cc(Cl)c1C(C)=O + [H]; 474
- C-H: CC(=O)c1cc[c]c(Cl)c1C(C)=O + [H]; 479

C=CNc1ccncn1

- N-H: C=C[N]c1ccncn1 + [H]; 371
- C-N: C=C[NH] + [c]1ccncn1; 383
- C-N: [CH]=C + [NH]c1ccncn1; 410
- C-H: C=CNc1c[c]ncn1 + [H]; 449
- C-H: C=[C]Nc1ccncn1 + [H]; 451
- C-H: C=CNc1ccn[c]n1 + [H]; 452
- C-H: [CH]=CNc1ccncn1 + [H]; 472
- C-H: C=CNc1[c]cncn1 + [H]; 473

CC(S)O[N+](=O)[O-]

- N-O: CC([O])S + O=[N+][O-]; 161
- C-O: C[CH]S + [O][N+](=O)[O-]; 326
- S-H: CC([S])O[N+](=O)[O-] + [H]; 369
- C-H: [CH2]C(S)O[N+](=O)[O-] + [H]; 431

C=C(C)C(CC=O)CCCl

- C-C: C=C(C)[CH]CCCl + [CH2]C=O; 289
- C-C: C=C(C)[CH]CC=O + [CH2]CCl; 316
- C-C: [CH2]C(CCCl)C(=C)C + [CH]=O; 350
- C-Cl: [CH2]CC(CC=O)C(=C)C + [Cl]; 355
- C-H: C=C(C)[C](CC=O)CCCl + [H]; 360
- C-H: [CH2]C(=C)C(CC=O)CCCl + [H]; 369
- C-C: [CH2]C(CC=O)C(=C)C + [CH2]Cl; 373
- C-H: C=C(C)C(C[C]=O)CCCl + [H]; 374
- C-H: C=C(C)C([CH]C=O)CCCl + [H]; 381
- C-C: C=[C]C + O=CC[CH]CCCl; 405
- C-H: C=C(C)C(C[CH]Cl)CC=O + [H]; 409
- C-C: C=[C]C(CC=O)CCCl + [CH3]; 414
- C-H: C=C(C)C([CH]CCl)CC=O + [H]; 414
- C-H: [CH]=C(C)C(CC=O)CCCl + [H]; 464

C=CC(OC)OC(=O)CC(F)(F)F

- C-O: C=C[CH]OC(=O)CC(F)(F)F + C[O]; 317
- C-O: C=C[CH]OC + [O]C(=O)CC(F)(F)F; 326
- C-O: C=CC([O])OC(=O)CC(F)(F)F + [CH3]; 354
- C-H: C=C[C](OC)OC(=O)CC(F)(F)F + [H]; 368
- C-C: C=CC(OC)O[C]=O + [CH2]C(F)(F)F; 383
- C-C: [CH2]C(=O)OC(C=C)OC + F[C](F)F; 392
- C-O: C=CC([O])OC + O=[C]CC(F)(F)F; 411
- C-H: [CH2]OC(C=C)OC(=O)CC(F)(F)F + [H]; 412
- C-H: C=CC(OC)OC(=O)[CH]C(F)(F)F + [H]; 420
- C-C: [CH]=C + CO[CH]OC(=O)CC(F)(F)F; 422
- C-H: C=[C]C(OC)OC(=O)CC(F)(F)F + [H]; 467
- C-H: [CH]=CC(OC)OC(=O)CC(F)(F)F + [H]; 469
- C-F: C=CC(OC)OC(=O)C[C](F)F + [F]; 529

S=C(Br)CCc1ccccc1

- C-C: [CH2]C(=S)Br + [CH2]c1ccccc1; 262
- C-Br: S=[C]CCc1ccccc1 + [Br]; 271
- C-H: S=C(Br)[CH]Cc1ccccc1 + [H]; 346
- C-C: S=[C]Br + [CH2]Cc1ccccc1; 362
- C-H: S=C(Br)C[CH]c1ccccc1 + [H]; 370
- C-C: [CH2]CC(=S)Br + [c]1ccccc1; 435
- C-H: S=C(Br)CCc1c[c]ccc1 + [H]; 471
- C-H: S=C(Br)CCc1cc[c]cc1 + [H]; 473
- C-H: S=C(Br)CCc1[c]cccc1 + [H]; 473